Calculated electron affinities of radicals (isolated molecules, 298.15 K, machine-learned potential, ±0.5 kcal/mol)

radical                         anion                            electron affinity (kcal/mol)
CC(C)C1CCCC([NH])C1             CC(C)C1CCCC([NH-])C1             19.7
CC1CCC[C](C(=O)O)C1             CC1CCC[C-](C(=O)O)C1             36.1
CC(C)C1CCC[C](S(C)(=O)=O)C1     CC(C)C1CCC[C-](S(C)(=O)=O)C1     42.3
CC(C)C1CCCC([O])C1              CC(C)C1CCCC([O-])C1              45.6
[CH2]S(=O)(=O)C1CCCC(C(C)C)C1   [CH2-]S(=O)(=O)C1CCCC(C(C)C)C1   51.8
[CH2]S(=O)(=O)OC1CCCC(C(C)C)C1  [CH2-]S(=O)(=O)OC1CCCC(C(C)C)C1  55.4
CC1CCCC(C([O])=O)C1             CC1CCCC(C(=O)[O-])C1             78.8
CC(C)C1CCCC(P([O])(=O)O)C1      CC(C)C1CCCC(P(=O)([O-])O)C1      96.9